# Electron affinities of radicals (computed, isolated molecules, 298.15 K, ±1.9 kJ/mol)

radical: anion; electron affinity (kJ/mol)
[NH]C(=O)CCC(F)Cl: [NH-]C(=O)CCC(F)Cl; 309
NC(=O)[CH]CC(F)Cl: NC(=O)[CH-]CC(F)Cl; 191
NCC(Cl)CCC[O]: NCC(Cl)CCC[O-]; 228
[O]CC(Cl)CCCl: [O-]CC(Cl)CCCl; 253
[O]CC(Cl)CCS: [O-]CC(Cl)CCS; 241
OCC(Cl)CC[S]: OCC(Cl)CC[S-]; 255
[C]#CCCCOC=O: [C-]#CCCCOC=O; 311